Calculated bonds broken and formed (gas phase, 298.15 K, bond dissociation enthalpies in kJ/mol, from a machine-learned potential, ±1.9 kJ/mol)

N#CC1CCCC1C#N + hydrogen peroxide, OO -> N#CO + N#CC1CCCC1O; broken C-C in N#CC1CCCC1C#N 486.5, O-O in hydrogen peroxide, OO 209.5; formed C-O in N#CO 491.9, C-O in N#CC1CCCC1O 396.5; ΔH 696.0 - 888.4 = -192.4 kJ/mol

CC(C)=N + water, O -> CC(C)=NO + hydrogen, [H][H]; broken N-H in CC(C)=N 377.5, O-H in water, O 496.4; formed N-O in CC(C)=NO 259.1, H-H in hydrogen, [H][H] 435.4; ΔH 873.9 - 694.5 = 179.4 kJ/mol